Geometry and vibrations, computed (isolated molecules, Å, at the energy minimum)

CC#C/C=N\C(=O)Cc1ccccc1, C12H11NO

25
CC#C/C=N\C(=O)Cc1ccccc1 C12H11NO
C 0.093 -2.029 -2.307
C -0.469 -1.962 -0.966
C -0.911 -1.888 0.156
C -1.451 -1.759 1.472
N -0.843 -1.271 2.484
C 0.494 -0.847 2.384
O 1.421 -1.618 2.430
C 0.658 0.659 2.300
C 0.396 1.119 0.888
C 1.386 0.976 -0.084
C 1.136 1.335 -1.403
C -0.111 1.836 -1.766
C -1.101 1.984 -0.802
C -0.846 1.627 0.519
H -0.070 -3.012 -2.744
H 1.162 -1.829 -2.279
H -0.378 -1.283 -2.946
H -2.472 -2.097 1.621
H -0.042 1.133 2.987
H 1.677 0.889 2.602
H 2.351 0.573 0.196
H 1.914 1.227 -2.146
H -0.306 2.117 -2.791
H -2.070 2.377 -1.075
H -1.619 1.741 1.269

Harmonic vibrations (cm^-1): 24, 36, 50, 61, 72, 86, 136, 192, 237, 278, 321, 338, 392, 410, 456, 494, 509, 574, 628, 668, 707, 733, 754, 800, 837, 859, 882, 928, 950, 971, 988, 1005, 1019, 1050, 1051, 1055, 1090, 1126, 1172, 1185, 1200, 1223, 1252, 1306, 1334, 1364, 1413, 1415, 1478, 1482, 1484, 1489, 1532, 1633, 1651, 1666, 1768, 2297, 3049, 3071, 3125, 3131, 3134, 3140, 3173, 3175, 3185, 3194, 3205
Zero-point energy: 5.374 eV
Entropy at 298.15 K (vibrations below 60 cm^-1 counted as 60): 492.1 J/(mol K)
Rotational constants (GHz): 0.913, 0.656, 0.515

CC#CCC(=O)/N=C/C(=O)OC, C8H9NO3

21
CC#CCC(=O)/N=C/C(=O)OC C8H9NO3
C -2.021 -2.922 0.010
C -1.741 -1.784 0.881
C -1.520 -0.845 1.604
C -1.181 0.293 2.455
C 0.278 0.684 2.283
O 1.071 0.721 3.188
N 0.602 1.092 0.977
C 1.142 0.262 0.189
C 1.494 0.626 -1.220
O 1.909 -0.201 -1.994
O 1.297 1.908 -1.500
C 1.620 2.271 -2.849
H -1.832 -3.859 0.528
H -3.060 -2.912 -0.311
H -1.390 -2.889 -0.877
H -1.800 1.153 2.194
H -1.330 0.062 3.507
H 1.376 -0.769 0.451
H 2.667 2.062 -3.053
H 1.418 3.333 -2.917
H 1.001 1.713 -3.545

Harmonic vibrations (cm^-1): 21, 24, 28, 63, 89, 100, 118, 156, 190, 207, 219, 278, 317, 366, 398, 432, 496, 566, 660, 716, 745, 818, 874, 890, 955, 994, 1058, 1058, 1077, 1160, 1170, 1186, 1222, 1264, 1315, 1352, 1364, 1421, 1464, 1483, 1492, 1493, 1498, 1506, 1714, 1783, 1787, 2322, 3051, 3058, 3069, 3112, 3125, 3125, 3128, 3152, 3188
Zero-point energy: 4.335 eV
Entropy at 298.15 K (vibrations below 60 cm^-1 counted as 60): 497.0 J/(mol K)
Rotational constants (GHz): 1.114, 0.559, 0.417

CC#CCC(=O)/N=C\C(F)(F)F, C7H6F3NO

18
CC#CCC(=O)/N=C\C(F)(F)F C7H6F3NO
C 1.376 1.949 1.705
C 1.410 0.850 0.746
C 1.435 -0.063 -0.040
C 1.405 -1.175 -0.984
C 0.016 -1.509 -1.510
O -0.324 -2.622 -1.810
N -0.777 -0.385 -1.801
C -1.651 0.117 -1.050
C -2.040 -0.358 0.337
F -1.308 -1.375 0.766
F -1.911 0.649 1.208
F -3.322 -0.730 0.343
H 1.706 2.877 1.243
H 2.026 1.739 2.552
H 0.364 2.092 2.080
H 1.793 -2.089 -0.540
H 2.021 -0.947 -1.857
H -2.220 0.980 -1.386

Harmonic vibrations (cm^-1): 36, 38, 46, 67, 95, 128, 164, 195, 250, 289, 358, 370, 429, 435, 469, 540, 545, 596, 705, 733, 771, 817, 866, 932, 963, 1057, 1060, 1164, 1178, 1193, 1214, 1245, 1318, 1322, 1414, 1421, 1456, 1492, 1493, 1773, 1788, 2326, 3051, 3051, 3118, 3126, 3128, 3143
Zero-point energy: 3.308 eV
Entropy at 298.15 K (vibrations below 60 cm^-1 counted as 60): 470.0 J/(mol K)
Rotational constants (GHz): 1.043, 0.920, 0.573

CC#CCC(=O)/N=C/C=O, C7H7NO2

17
CC#CCC(=O)/N=C/C=O C7H7NO2
C 1.310 -1.591 -2.124
C 1.260 -1.077 -0.758
C 1.230 -0.661 0.373
C 1.153 -0.104 1.721
C 0.258 1.125 1.761
O 0.610 2.197 2.176
N -1.066 0.874 1.349
C -1.408 1.147 0.157
C -2.807 0.852 -0.257
O -3.187 1.017 -1.391
H 0.401 -1.331 -2.664
H 2.158 -1.170 -2.661
H 1.408 -2.674 -2.123
H 2.133 0.203 2.081
H 0.745 -0.844 2.412
H -0.742 1.572 -0.594
H -3.456 0.465 0.543

Harmonic vibrations (cm^-1): 30, 32, 41, 86, 136, 152, 170, 200, 270, 326, 367, 419, 439, 523, 596, 683, 808, 866, 916, 964, 1039, 1058, 1059, 1142, 1158, 1170, 1264, 1315, 1333, 1389, 1422, 1464, 1491, 1493, 1697, 1766, 1788, 2322, 2990, 3051, 3057, 3102, 3124, 3126, 3129
Zero-point energy: 3.408 eV
Entropy at 298.15 K (vibrations below 60 cm^-1 counted as 60): 445.6 J/(mol K)
Rotational constants (GHz): 1.246, 1.043, 0.607

CC#CCC(=O)/N=C\C=O, C7H7NO2

17
CC#CCC(=O)/N=C\C=O C7H7NO2
C 2.150 1.411 -0.884
C 0.964 1.253 -0.049
C -0.019 1.106 0.636
C -1.214 0.813 1.421
C -1.655 -0.633 1.212
O -1.803 -1.421 2.110
N -1.992 -0.922 -0.120
C -1.157 -1.395 -0.950
C 0.269 -1.717 -0.629
O 1.063 -1.973 -1.502
H 2.013 2.217 -1.601
H 2.343 0.490 -1.435
H 3.024 1.635 -0.276
H -1.036 0.940 2.487
H -2.033 1.469 1.123
H -1.465 -1.569 -1.978
H 0.548 -1.702 0.435

Harmonic vibrations (cm^-1): 44, 58, 70, 100, 135, 184, 207, 243, 297, 353, 367, 434, 458, 541, 638, 684, 800, 810, 898, 964, 1025, 1059, 1060, 1108, 1150, 1168, 1246, 1309, 1357, 1413, 1421, 1464, 1491, 1492, 1704, 1758, 1777, 2316, 2998, 3047, 3061, 3121, 3127, 3131, 3144
Zero-point energy: 3.424 eV
Entropy at 298.15 K (vibrations below 60 cm^-1 counted as 60): 434.0 J/(mol K)
Rotational constants (GHz): 1.699, 1.137, 0.777